# Geometry (computed, gas phase, Å, at the energy minimum)

36
C12H19FN2O2
H 0.569 2.600 1.945
O -3.845 -3.509 -1.141
C -2.361 -1.943 -3.083
H -1.593 1.448 1.672
C -0.706 0.868 1.921
H 2.434 1.518 3.196
C 0.372 1.727 2.567
H 1.315 -0.895 -0.026
C 2.789 1.382 0.545
C -1.572 -0.631 -1.043
H -2.693 -2.681 0.294
H 3.909 1.653 -1.264
N 1.032 -0.432 0.827
H 1.439 0.086 3.445
C -0.200 0.214 0.653
H 2.901 -0.427 1.659
H 4.008 0.022 -0.606
H -3.423 -0.016 -2.896
H -4.470 -1.506 -2.654
C -3.060 -2.678 -0.740
H -2.588 -2.970 -3.325
C 3.333 0.862 -0.777
H 1.549 0.942 -1.536
H -1.511 -1.503 -3.582
H -1.246 0.169 -1.711
C -3.482 -1.072 -2.680
N -1.152 -0.731 0.151
C -2.531 -1.593 -1.608
H -1.004 0.061 2.590
H 3.630 1.805 1.102
C 1.644 0.908 2.756
H 2.095 2.200 0.348
F -0.059 1.320 -0.305
O 2.324 0.386 -1.660
C 2.134 0.319 1.436
H 0.017 2.096 3.529

Structure: O=CC1(/C=N/[C@@]2(F)CCC[C@H](CCO)N2)CC1

36
C12H19FN2O2
O 0.039 -3.781 0.059
H -0.397 2.676 -2.341
H 0.148 3.150 -0.735
H -2.565 1.219 1.076
H -0.103 -4.566 2.528
C 0.190 -2.748 0.670
N -0.408 0.041 2.144
H 2.456 2.123 -1.057
H 3.893 1.092 -3.459
C -1.813 -3.229 2.180
C -0.591 -3.674 2.887
C -0.518 -2.470 1.954
H -2.579 -2.715 2.740
H 1.207 1.112 0.735
C 1.997 1.353 -1.684
H -2.140 -3.809 1.330
C -0.319 2.340 -1.306
H -0.500 -3.464 3.943
H 1.582 1.056 -3.777
C -1.706 2.041 -0.748
H -1.201 2.303 1.335
H 1.639 2.750 -3.294
F -1.270 -0.701 0.067
H 0.890 -1.974 0.330
C -0.643 0.345 0.766
H -2.194 1.291 -1.373
O 3.450 1.938 -3.552
N 0.632 0.538 0.130
H 2.569 0.433 -1.538
H 0.129 0.325 -1.859
H -0.237 -1.194 3.692
C -1.598 1.527 0.680
C 0.569 1.102 -1.226
C 2.103 1.778 -3.138
C -0.383 -1.143 2.613
H -2.329 2.934 -0.772

Structure: O=CC1(/C=N\[C@@]2(F)CCC[C@@H](CCO)N2)CC1

36
C12H19FN2O2
H -2.169 -2.027 0.862
C -1.050 -0.328 0.286
H 2.054 -0.089 0.605
N -1.075 0.689 -0.721
H 3.011 -0.399 -1.607
C -2.119 -1.368 -0.007
C 0.099 3.913 0.782
C 0.653 -1.628 -0.894
O -1.842 3.253 2.826
C 2.081 -2.133 -0.754
H 4.116 -1.433 -0.703
H -0.241 4.719 1.415
H 0.636 2.664 2.519
H -0.914 2.561 -1.373
H 2.168 -2.750 0.146
H 0.617 -0.907 -1.715
H -0.299 -3.476 -0.370
C -0.744 2.653 0.808
C -1.771 -2.165 -1.261
H -2.497 -2.966 -1.395
C 0.634 2.693 1.440
H 1.413 2.137 0.941
C 3.111 -1.013 -0.703
H 0.314 -1.520 1.116
H -0.096 -3.245 -2.102
H -1.843 -1.511 -2.131
H -2.814 2.189 1.425
H -3.083 -0.870 -0.109
F -1.285 0.142 1.577
O 3.003 -0.210 0.457
H 2.304 -2.776 -1.608
C -0.922 1.929 -0.485
C -1.892 2.690 1.759
H 0.508 4.192 -0.179
C -0.358 -2.734 -1.174
N 0.292 -0.876 0.328

Structure: O=CC1(/C=N\[C@@]2(F)CCC[C@H](CCO)N2)CC1